## Computed reaction enthalpies from bond strengths (isolated molecules, 298.15 K, bond dissociation enthalpies in kJ/mol, from a machine-learned potential, ±3 kJ/mol)

C[Si](C)(C)C(Cl)Cc1ccc([N+](=O)[O-])cc1 + F -> O=[N+]([O-])c1ccc(CF)cc1 + C[Si](C)(C)CCl: ΔH 64 kJ/mol
  broken: C-C in C[Si](C)(C)C(Cl)Cc1ccc([N+](=O)[O-])cc1 299, F-H in F 570
  formed: C-F in O=[N+]([O-])c1ccc(CF)cc1 410, C-H in C[Si](C)(C)CCl 395